Enthalpies of homolysis of C=CC1NC1C#N, calculated (isolated molecules, 298.15 K, machine-learned potential, ±0.019 eV)

{"bond": "C-H", "radicals_formed": "C=C[C]1NC1C#N + hydrogen atom, [H]", "enthalpy_of_homolysis_ev": 4.134}
{"bond": "N-H", "radicals_formed": "C=CC1[N]C1C#N + hydrogen atom, [H]", "enthalpy_of_homolysis_ev": 4.212}
{"bond": "C-H", "radicals_formed": "C=CC1N[C]1C#N + hydrogen atom, [H]", "enthalpy_of_homolysis_ev": 4.355}
{"bond": "C-C", "radicals_formed": "vinyl radical, [CH]=C + N#CC1[CH]N1", "enthalpy_of_homolysis_ev": 4.690}
{"bond": "C-H", "radicals_formed": "C=[C]C1NC1C#N + hydrogen atom, [H]", "enthalpy_of_homolysis_ev": 4.749}
{"bond": "C-H", "radicals_formed": "[CH]=CC1NC1C#N + hydrogen atom, [H]", "enthalpy_of_homolysis_ev": 4.849}
{"bond": "C-C", "radicals_formed": "C=CC1[CH]N1 + [C]#N", "enthalpy_of_homolysis_ev": 5.392}